Calculated reaction enthalpies from bond strengths (gas phase, 298.15 K, bond dissociation enthalpies in kJ/mol, ±2 kJ/mol)

CC(=O)CCCCCC(F)(F)F + O (water) -> OCCC(F)(F)F + CCCC(C)=O: ΔH 53.3 kJ/mol
  broken: C-C in CC(=O)CCCCCC(F)(F)F 376.5, O-H in O (water) 496.4
  formed: C-O in OCCC(F)(F)F 395.2, C-H in CCCC(C)=O 424.4

CC#CCCc1ccccc1 + CCl (chloromethane) -> C (methane) + CC#CCCc1ccc(Cl)cc1: ΔH -22.9 kJ/mol
  broken: H-C in CC#CCCc1ccccc1 472.3, C-Cl in CCl (chloromethane) 349.7
  formed: H-C in C (methane) 438.0, C-Cl in CC#CCCc1ccc(Cl)cc1 406.9